# Isomers, computed (isolated molecules, 298.15 K)

## C14H25N2P (±1.1 kJ/mol)

isomer	enthalpy above the lowest of these (kJ/mol)
CN(C)c1ccc([P@@](C)[C@@H](N)C(C)(C)C)cc1	0.0
CN(C)c1ccc([P@@](C)[C@H](N)C(C)(C)C)cc1	1.6

## C9H16BrN (±2 kJ/mol)

isomer	enthalpy above the lowest of these (kJ/mol)
CC(C)(C)CC[C@@H](Br)CC#N	0.0
C=C[C@@H](Br)N/C=C/C(C)(C)C	103.2
C=C[C@@H](Br)C[C@H](C=C)N(C)C	173.6

## C12H12N2O4S (±3 kJ/mol)

isomer	enthalpy above the lowest of these (kJ/mol)
CS(=O)(=O)c1ccccc1NC(=O)c1cc(O)c[nH]1	0.0
COc1ccccc1Oc1cnc(S(C)(=O)=O)nc1	174.2
CN(CO[C@@H]1Oc2ccoc2O1)c1ccncc1S	300.7